Calculated positions (Å) and forces (eV/Å, ±0.009), distorted molecules. Atoms in the order of the SMILES, hydrogens last

CC(C)CC(=O)/C=C/OC(F)(F)F:

Energy above the relaxed shape: 0.264 eV

{"atoms": ["C", "C", "C", "C", "C", "O", "C", "C", "O", "C", "F", "F", "F", "H", "H", "H", "H", "H", "H", "H", "H", "H", "H", "H"],
 "positions": [[1.224, -2.227, 2.652], [0.748, -0.909, 2.043], [-0.495, -0.384, 2.836], [0.46, -1.043, 0.581], [0.272, 0.281, -0.138], [0.473, 1.325, 0.364], [-0.198, 0.136, -1.528], [-0.415, 1.231, -2.248], [-0.832, 1.205, -3.551], [-1.061, 2.381, -4.149], [-1.469, 2.066, -5.375], [0.019, 3.118, -4.243], [-2.021, 3.064, -3.552], [2.099, -2.619, 2.125], [1.427, -2.129, 3.701], [0.41, -2.957, 2.519], [1.562, -0.176, 2.197], [-0.249, -0.274, 3.908], [-1.276, -1.096, 2.765], [-0.81, 0.585, 2.457], [1.258, -1.558, 0.089], [-0.467, -1.663, 0.461], [-0.379, -0.811, -1.996], [-0.289, 2.254, -1.858]],
 "forces": [[-0.717, -0.326, -1.054], [0.212, 0.831, 1.674], [1.732, 0.372, 0.043], [-1.259, -0.019, 0.275], [-0.703, -3.128, -0.994], [0.616, 2.86, 1.318], [-0.182, 0.499, -0.83], [0.018, 1.494, 0.163], [0.216, -1.187, 0.605], [-0.653, -0.784, -1.041], [0.008, 0.375, 0.009], [0.39, 0.581, 0.171], [-0.002, 0.422, 0.222], [-0.039, 0.088, 0.184], [0.173, 0.047, 0.453], [0.285, -0.022, 0.189], [-0.36, -0.148, -0.254], [-0.03, -0.017, -0.487], [-0.96, -0.663, -0.149], [-0.103, -0.051, -0.005], [0.541, -0.483, -0.498], [0.681, 0.437, -0.182], [0.056, -0.475, 0.097], [0.08, -0.701, 0.088]]}

O[C@@H](CC(F)F)[C@@H](O)c1ccc(Cl)cc1:

Energy above the relaxed shape: 4.141 eV

{"atoms": ["O", "C", "C", "C", "F", "F", "C", "O", "C", "C", "C", "C", "Cl", "C", "C", "H", "H", "H", "H", "H", "H", "H", "H", "H", "H", "H"],
 "positions": [[-1.937, -0.151, 2.281], [-1.224, -0.08, 1.178], [-0.973, 1.532, 0.758], [-2.393, 2.194, 0.776], [-3.132, 1.778, -0.263], [-2.105, 3.469, 0.382], [0.138, -0.66, 1.259], [-0.193, -2.015, 1.489], [0.859, -0.795, -0.132], [1.922, 0.108, -0.314], [2.66, 0.141, -1.329], [2.256, -0.626, -2.533], [3.12, -0.586, -4.058], [1.191, -1.376, -2.425], [0.389, -1.449, -1.173], [-1.814, -1.151, 2.487], [-1.883, -0.451, 0.242], [-0.503, 1.606, -0.069], [-0.456, 1.952, 1.659], [-2.98, 2.11, 1.624], [0.643, -0.275, 1.939], [0.51, -2.687, 1.7], [2.369, 0.704, 0.494], [3.544, 0.865, -1.635], [0.81, -1.936, -3.277], [-0.397, -2.15, -1.126]],
 "forces": [[-0.775, -3.135, 3.368], [0.133, 4.286, -6.544], [-5.471, -2.926, 8.832], [3.66, 0.262, -3.543], [-0.775, -1.277, -0.484], [-0.36, 1.188, 1.08], [-3.81, -6.216, -8.601], [-0.162, -2.891, 2.0], [-0.428, 3.765, 3.446], [-1.052, 0.45, 6.035], [5.255, 1.115, -9.949], [2.27, 1.841, 1.222], [-0.069, 0.239, 0.768], [-4.141, -2.244, 0.912], [1.767, -1.077, -3.355], [-0.713, 2.273, 0.167], [1.843, 0.172, 1.694], [2.981, 0.796, -5.703], [-0.09, -0.099, -1.002], [-0.739, 0.188, 1.916], [4.837, 3.537, 6.065], [-0.677, 1.74, -0.367], [-1.017, -0.206, 0.27], [-1.745, -1.427, 1.551], [0.166, 0.064, 0.18], [-0.889, -0.421, 0.042]]}

CSCC(=O)S:

Energy above the relaxed shape: 0.880 eV

{"atoms": ["C", "S", "C", "C", "O", "S", "H", "H", "H", "H", "H", "H"],
 "positions": [[-0.686, 1.22, -1.117], [-1.153, 0.683, 0.495], [-0.488, -0.94, 0.479], [1.014, -1.015, 0.443], [1.566, -1.858, -0.274], [1.984, 0.06, 1.353], [-0.954, 2.144, -1.393], [0.523, 1.232, -1.1], [-0.946, 0.599, -1.921], [-0.735, -1.35, 1.586], [-0.948, -1.63, -0.288], [0.927, 0.837, 1.85]],
 "forces": [[5.243, -2.304, 0.896], [-1.414, 0.68, 0.354], [-0.753, -1.837, 2.335], [0.524, -2.047, -2.409], [-0.676, 1.058, 1.075], [-0.32, 1.39, 1.206], [-1.292, 3.566, -0.251], [-2.56, 0.053, -0.296], [-0.617, -1.332, -0.772], [0.212, 0.721, -2.469], [0.672, 0.772, 0.838], [0.982, -0.719, -0.507]]}

C=C[C@@H](N/C=C\COC)[Si](C)(C)C:

Energy above the relaxed shape: 0.386 eV

{"atoms": ["C", "C", "C", "N", "C", "C", "C", "O", "C", "Si", "C", "C", "C", "H", "H", "H", "H", "H", "H", "H", "H", "H", "H", "H", "H", "H", "H", "H", "H", "H", "H", "H", "H", "H"],
 "positions": [[-0.142, -1.728, 3.131], [0.058, -1.737, 1.783], [-0.159, -0.506, 0.976], [0.92, -0.215, 0.03], [2.15, 0.137, 0.549], [3.122, 0.75, -0.12], [2.945, 1.127, -1.614], [1.715, 1.712, -1.923], [1.518, 2.964, -1.337], [-1.793, -0.698, -0.062], [-3.222, -0.713, 1.147], [-1.737, -2.27, -0.997], [-1.94, 0.737, -1.211], [0.001, -2.639, 3.65], [-0.5, -0.864, 3.713], [0.426, -2.591, 1.252], [-0.378, 0.411, 1.657], [0.729, 0.304, -0.838], [2.348, -0.141, 1.573], [4.055, 0.969, 0.35], [3.002, 0.219, -2.233], [3.794, 1.778, -1.92], [2.347, 3.652, -1.609], [1.542, 2.92, -0.23], [0.565, 3.338, -1.677], [-3.276, 0.237, 1.686], [-3.067, -1.514, 1.878], [-4.146, -0.867, 0.636], [-1.657, -3.179, -0.33], [-0.825, -2.295, -1.628], [-2.603, -2.429, -1.659], [-1.934, 1.663, -0.682], [-1.128, 0.768, -1.947], [-2.894, 0.699, -1.774]],
 "forces": [[-0.078, 0.131, -1.426], [-0.058, 1.622, 1.81], [-1.25, 1.488, -0.64], [0.234, 0.031, -0.071], [0.01, -0.228, 0.427], [-0.227, 0.569, -1.943], [1.387, -0.555, 0.924], [-0.596, -0.154, -0.372], [0.907, 0.617, 0.809], [0.105, 0.099, 1.074], [0.979, 0.16, 0.416], [0.525, -1.65, -0.287], [-0.32, -0.267, -1.028], [0.055, -0.663, 0.629], [0.317, -0.388, -0.609], [0.076, -0.466, -0.047], [0.423, -1.379, -0.711], [-0.248, -0.417, 0.784], [-0.286, -0.135, 0.19], [0.354, 0.047, 0.244], [-0.072, 0.223, 0.161], [-0.501, -0.159, 0.102], [-0.494, -0.184, -0.124], [-0.212, -0.162, -0.413], [-0.138, 0.145, -0.092], [-0.043, -0.1, -0.005], [-0.132, 0.136, -0.101], [-0.74, -0.16, -0.327], [-0.173, 0.963, -0.551], [-0.434, 0.03, 0.19], [0.258, 0.137, 0.247], [0.046, 0.742, 0.454], [-0.118, -0.005, 0.051], [0.446, -0.073, 0.237]]}

NCCC(=O)NCC(F)F:

Energy above the relaxed shape: 0.365 eV

{"atoms": ["N", "C", "C", "C", "O", "N", "C", "C", "F", "F", "H", "H", "H", "H", "H", "H", "H", "H", "H", "H"],
 "positions": [[2.139, 0.179, -1.046], [1.421, 1.462, -0.833], [-0.091, 1.366, -1.293], [-0.947, 0.48, -0.518], [-2.098, 0.812, -0.222], [-0.467, -0.722, -0.117], [-1.167, -1.636, 0.712], [-1.182, -1.162, 2.182], [-1.946, -2.028, 2.921], [0.109, -1.154, 2.621], [3.003, 0.226, -0.589], [2.325, 0.06, -2.047], [1.43, 1.628, 0.231], [1.89, 2.292, -1.307], [-0.492, 2.361, -1.355], [-0.027, 1.021, -2.338], [0.57, -0.824, -0.299], [-0.74, -2.588, 0.672], [-2.226, -1.657, 0.389], [-1.592, -0.172, 2.315]],
 "forces": [[-1.676, 0.438, -1.338], [-1.335, -1.358, 0.303], [3.043, 0.356, -1.452], [-2.381, -0.769, 1.575], [0.303, 0.048, -0.203], [3.093, 0.422, -1.153], [-2.066, 1.874, 0.961], [-0.118, -0.48, -0.987], [0.722, 0.198, -0.105], [-0.292, -0.244, 0.422], [1.451, -0.033, 0.695], [-0.053, -0.01, 0.544], [0.04, 0.21, 0.426], [0.303, 0.682, -0.508], [-0.404, 0.272, 0.305], [-0.267, -0.096, 0.198], [-1.489, -0.149, 0.337], [0.654, -1.422, -0.115], [0.521, -0.179, 0.128], [-0.048, 0.237, -0.036]]}

C=C(C)/C=C\COO:

Energy above the relaxed shape: 2.185 eV

{"atoms": ["C", "C", "C", "C", "C", "C", "O", "O", "H", "H", "H", "H", "H", "H", "H", "H", "H", "H"],
 "positions": [[1.295, 2.175, 0.731], [0.572, 1.184, 0.484], [-0.995, 1.223, 0.694], [1.066, -0.193, 0.219], [0.69, -1.371, -0.066], [-0.696, -1.797, -0.158], [-1.031, -1.963, -1.56], [-1.136, -0.742, -2.147], [2.406, 2.013, 0.839], [0.892, 3.088, 1.078], [-1.333, 0.564, 1.459], [-1.29, 2.294, 0.926], [-1.424, 0.945, -0.344], [2.372, -0.11, 0.116], [1.509, -2.074, -0.351], [-0.915, -2.865, 0.132], [-1.472, -1.116, 0.179], [-0.408, -0.738, -2.625]],
 "forces": [[5.301, 3.063, 1.535], [-6.294, -6.151, 0.163], [0.971, 2.173, -2.95], [7.308, 5.545, 0.095], [-0.371, -3.79, -0.477], [-1.843, -1.935, -1.427], [-0.085, -2.845, 0.865], [-5.147, 2.23, 2.251], [-1.184, 0.517, -0.53], [-0.253, 0.849, 0.033], [-0.128, -0.489, 0.474], [0.197, -1.339, -0.202], [0.228, 0.389, 1.89], [-3.631, -0.076, 0.405], [-1.18, 0.301, 0.382], [0.453, 1.208, 0.418], [0.421, -0.117, 0.701], [5.236, 0.471, -3.625]]}

CC#CCN(C)C=O:

Energy above the relaxed shape: 1.169 eV

{"atoms": ["C", "C", "C", "C", "N", "C", "C", "O", "H", "H", "H", "H", "H", "H", "H", "H", "H"],
 "positions": [[1.473, -0.504, -2.971], [1.247, -0.085, -1.642], [0.962, 0.241, -0.449], [0.706, 0.506, 1.064], [-0.657, 0.204, 1.439], [-1.743, 0.77, 0.763], [-0.869, -0.831, 2.302], [0.073, -1.466, 2.89], [2.175, 0.198, -3.375], [0.61, -0.439, -3.495], [1.751, -1.505, -3.019], [1.398, -0.081, 1.606], [0.882, 1.618, 1.105], [-1.707, 0.613, -0.384], [-2.728, 0.308, 1.122], [-1.666, 1.82, 0.898], [-1.858, -1.038, 2.443]],
 "forces": [[1.58, 1.086, 0.513], [-1.804, 1.555, 6.98], [0.806, -1.522, -3.015], [-0.371, 1.871, -3.53], [1.132, -2.017, 1.171], [-1.833, -0.633, -2.349], [5.976, -0.833, 0.937], [-2.943, 1.803, -1.686], [0.656, -0.127, -0.741], [-2.746, 0.41, -1.806], [1.053, -1.583, -0.113], [0.422, -0.33, 0.855], [-0.061, -1.048, 0.695], [0.107, -0.036, 1.709], [1.459, 0.982, -0.346], [-0.676, 1.124, 0.175], [-2.759, -0.699, 0.551]]}

N#CC/C=C\CBr:

Energy above the relaxed shape: 3.696 eV

{"atoms": ["N", "C", "C", "C", "C", "C", "Br", "H", "H", "H", "H", "H", "H"],
 "positions": [[3.484, 0.462, 0.193], [2.228, 0.038, 0.409], [1.032, 0.04, 1.019], [0.171, 0.986, 0.344], [-0.886, 0.613, -0.368], [-1.319, -0.621, -1.072], [-2.626, -1.353, -0.064], [0.728, -1.099, 0.746], [0.807, -0.022, 2.052], [0.309, 2.074, 0.394], [-1.541, 1.425, -0.943], [-0.47, -1.436, -0.887], [-1.745, -0.462, -2.026]],
 "forces": [[-10.116, -3.816, 1.207], [15.783, 4.82, -1.821], [-4.348, -4.552, -0.261], [-2.184, 1.218, -0.849], [-2.025, 2.973, -4.023], [4.633, -1.793, 2.199], [-3.316, -1.658, 2.06], [-0.352, 2.102, 0.364], [1.069, 0.464, 1.392], [0.311, -0.637, 0.553], [1.581, -0.895, 1.932], [-1.505, 1.686, -1.668], [0.47, 0.088, -1.086]]}